# Computed deprotonation enthalpies (gas phase, 298.15 K, from a machine-learned potential, ±0.02 eV)

## OCNC(=S)Nc1cccs1

ion formed: atom, deprotonation enthalpy (eV)
OCNC(=S)[N-]c1cccs1: N, 14.373
OC[N-]C(=S)Nc1cccs1: N, 14.440

## ONC(=S)NC1CO1

O[N-]C(=S)NC1CO1: N, 14.274
ONC(=S)[N-]C1CO1: N, 14.436
[O-]NC(=S)NC1CO1: O, 14.475

## S=C(NBr)Nc1ccc(Cl)cc1

S=C([N-]Br)Nc1ccc(Cl)cc1: N, 14.001
S=C([N-]c1ccc(Cl)cc1)NBr: N, 14.124

## S=C(NC1CC1)NC1CO1

S=C([N-]C1CO1)NC1CC1: N, 14.731
S=C([N-]C1CC1)NC1CO1: N, 14.825

## S=C(NCCl)Nc1cccs1

S=C([N-]c1cccs1)NCCl: N, 14.139
S=C([N-]CCl)Nc1cccs1: N, 14.305

## S=C(Nc1ccc(Cl)cc1)Nc1cccs1

S=C([N-]c1cccs1)Nc1ccc(Cl)cc1: N, 14.009
S=C([N-]c1ccc(Cl)cc1)Nc1cccs1: N, 14.085